**Computed effects of one substituent (gas phase, 298.15 K, ±0.6 kcal/mol)**

Bond dissociation enthalpy:

substituent      molecule                          product                                 bond dissociation enthalpy (kcal/mol)
mercapto         COc1nc2ccc(S)cc2[nH]1             COC1=Nc2ccc(S)cc2[N]1 + [H]             90.8
dimethylamino    COc1nc2ccc(N(C)C)cc2[nH]1         COC1=Nc2ccc(N(C)C)cc2[N]1 + [H]         84.9
tert-butyl       COc1nc2ccc(C(C)(C)C)cc2[nH]1      COC1=Nc2ccc(C(C)(C)C)cc2[N]1 + [H]      92.4
nitro            COc1nc2ccc([N+](=O)[O-])cc2[nH]1  COC1=Nc2ccc([N+](=O)[O-])cc2[N]1 + [H]  97.2
methoxycarbonyl  COC(=O)c1ccc2nc(OC)[nH]c2c1       COC(=O)c1ccc2c(c1)[N]C(OC)=N2 + [H]     95.5
aminomethyl      COc1nc2ccc(CN)cc2[nH]1            COC1=Nc2ccc(CN)cc2[N]1 + [H]            92.9
isopropyl        COc1nc2ccc(C(C)C)cc2[nH]1         COC1=Nc2ccc(C(C)C)cc2[N]1 + [H]         92.4
bromo            COc1nc2ccc(Br)cc2[nH]1            COC1=Nc2ccc(Br)cc2[N]1 + [H]            93.6

Loss of carbon dioxide:

substituent     molecule                     product                      reaction enthalpy (kcal/mol)
H               CC(=O)CNCC(=O)O              CNCC(C)=O + O=C=O            -5.7
acetoxy         CC(=O)CNC(OC(C)=O)C(=O)O     CC(=O)CNCOC(C)=O + O=C=O     -8.2
tert-butyl      CC(=O)CNC(C(=O)O)C(C)(C)C    CC(=O)CNCC(C)(C)C + O=C=O    -5.7
methylsulfonyl  CC(=O)CNC(C(=O)O)S(C)(=O)=O  CC(=O)CNCS(C)(=O)=O + O=C=O  -11.1
2-hydroxyethyl  CC(=O)CNC(CCO)C(=O)O         CC(=O)CNCCCO + O=C=O         -5.8
vinyl           C=CC(NCC(C)=O)C(=O)O         C=CCNCC(C)=O + O=C=O         -6.5
phenoxy         CC(=O)CNC(Oc1ccccc1)C(=O)O   CC(=O)CNCOc1ccccc1 + O=C=O   -9.8